Bond dissociation enthalpies, computed (gas phase, 298.15 K, from a machine-learned potential, ±2 kJ/mol):

C=C(C)C=CCS

bond,radicals formed,bond dissociation enthalpy (kJ/mol)
C-C,C=[C]C + [CH]=CCS,478.2
C-H,[CH]=C(C)C=CCS + [H] (hydrogen atom),471.5
C-H,C=C(C)C=[C]CS + [H] (hydrogen atom),460.5
C-H,C=C(C)[C]=CCS + [H] (hydrogen atom),435.3
C-C,[CH]=CC(=C)C + [CH2]S,400.0
C-C,C=[C]C=CCS + [CH3] (methyl radical),384.6
C-H,[CH2]C(=C)C=CCS + [H] (hydrogen atom),380.4
S-H,C=C(C)C=CC[S] + [H] (hydrogen atom),366.9
C-H,C=C(C)C=C[CH]S + [H] (hydrogen atom),329.4
C-S,[CH2]C=CC(=C)C + [SH] (sulfanyl radical),235.1

C=C(C)CC=CC(=O)OC

bond,radicals formed,bond dissociation enthalpy (kJ/mol)
C-H,C=C(C)CC=[C]C(=O)OC + [H] (hydrogen atom),469.5
C-H,[CH]=C(C)CC=CC(=O)OC + [H] (hydrogen atom),469.4
C-H,C=C(C)C[C]=CC(=O)OC + [H] (hydrogen atom),454.3
C-C,[CH]=CCC(=C)C + CO[C]=O,445.3
C-C,C=[C]CC=CC(=O)OC + [CH3] (methyl radical),418.4
C-O,C=C(C)CC=C[C]=O + C[O] (methoxy radical),416.8
C-H,[CH2]OC(=O)C=CCC(=C)C + [H] (hydrogen atom),413.9
C-C,[CH2]C(=C)C + [CH]=CC(=O)OC,376.5
C-H,[CH2]C(=C)CC=CC(=O)OC + [H] (hydrogen atom),370.7
C-O,C=C(C)CC=CC([O])=O + [CH3] (methyl radical),366.6
C-C,C=[C]C + [CH2]C=CC(=O)OC,343.6
C-H,C=C(C)[CH]C=CC(=O)OC + [H] (hydrogen atom),322.7

C=C(C)CC=CC(F)F

bond,radicals formed,bond dissociation enthalpy (kJ/mol)
C-H,C=C(C)CC=[C]C(F)F + [H] (hydrogen atom),471.4
C-H,[CH]=C(C)CC=CC(F)F + [H] (hydrogen atom),469.3
C-H,C=C(C)C[C]=CC(F)F + [H] (hydrogen atom),456.4
C-F,C=C(C)CC=C[CH]F + [F] (fluorine atom),443.2
C-C,[CH]=CCC(=C)C + F[CH]F,442.6
C-C,C=[C]CC=CC(F)F + [CH3] (methyl radical),419.4
C-H,C=C(C)CC=C[C](F)F + [H] (hydrogen atom),387.7
C-C,[CH2]C(=C)C + [CH]=CC(F)F,373.6
C-H,[CH2]C(=C)CC=CC(F)F + [H] (hydrogen atom),371.6
C-C,C=[C]C + [CH2]C=CC(F)F,354.2
C-H,C=C(C)[CH]C=CC(F)F + [H] (hydrogen atom),331.0

C=C(C)CC=CCC(C)=O

bond,radicals formed,bond dissociation enthalpy (kJ/mol)
C-H,[CH]=C(C)CC=CCC(C)=O + [H] (hydrogen atom),468.0
C-H,C=C(C)CC=[C]CC(C)=O + [H] (hydrogen atom),455.9
C-H,C=C(C)C[C]=CCC(C)=O + [H] (hydrogen atom),453.5
C-C,C=[C]CC=CCC(C)=O + [CH3] (methyl radical),418.2
C-H,[CH2]C(=O)CC=CCC(=C)C + [H] (hydrogen atom),402.7
C-C,[CH]=CCC(=C)C + [CH2]C(C)=O,398.4
C-H,[CH2]C(=C)CC=CCC(C)=O + [H] (hydrogen atom),371.1
C-C,[CH2]C(=C)C + [CH]=CCC(C)=O,368.6
C-C,C=[C]C + [CH2]C=CCC(C)=O,352.3
C-C,C=C(C)CC=CC[C]=O + [CH3] (methyl radical),352.2
C-H,C=C(C)CC=C[CH]C(C)=O + [H] (hydrogen atom),334.3
C-H,C=C(C)[CH]C=CCC(C)=O + [H] (hydrogen atom),322.1
C-C,[CH2]C=CCC(=C)C + C[C]=O (acetyl radical),287.1

C=C(C)CC=CCCl

bond,radicals formed,bond dissociation enthalpy (kJ/mol)
C-H,[CH]=C(C)CC=CCCl + [H] (hydrogen atom),469.0
C-H,C=C(C)C[C]=CCCl + [H] (hydrogen atom),456.5
C-H,C=C(C)CC=[C]CCl + [H] (hydrogen atom),456.3
C-C,C=[C]CC=CCCl + [CH3] (methyl radical),418.8
C-C,[CH]=CCC(=C)C + [CH2]Cl,417.9
C-C,[CH2]C(=C)C + [CH]=CCCl,372.4
C-H,[CH2]C(=C)CC=CCCl + [H] (hydrogen atom),371.9
C-H,C=C(C)CC=C[CH]Cl + [H] (hydrogen atom),352.7
C-C,C=[C]C + [CH2]C=CCCl,351.3
C-H,C=C(C)[CH]C=CCCl + [H] (hydrogen atom),321.1
C-Cl,[CH2]C=CCC(=C)C + [Cl] (chlorine atom),292.5

C=C(C)CC=CS(C)(=O)=O

bond,radicals formed,bond dissociation enthalpy (kJ/mol)
C-H,[CH]=C(C)CC=CS(C)(=O)=O + [H] (hydrogen atom),470.4
C-H,C=C(C)CC=[C]S(C)(=O)=O + [H] (hydrogen atom),466.4
C-H,C=C(C)C[C]=CS(C)(=O)=O + [H] (hydrogen atom),448.8
C-H,[CH2]S(=O)(=O)C=CCC(=C)C + [H] (hydrogen atom),436.7
C-C,C=[C]CC=CS(C)(=O)=O + [CH3] (methyl radical),418.8
C-C,[CH2]C(=C)C + [CH]=CS(C)(=O)=O,373.5
C-H,[CH2]C(=C)CC=CS(C)(=O)=O + [H] (hydrogen atom),370.5
C-C,C=[C]C + [CH2]C=CS(C)(=O)=O,354.2
C-S,[CH]=CCC(=C)C + C[S](=O)=O,343.3
C-H,C=C(C)[CH]C=CS(C)(=O)=O + [H] (hydrogen atom),329.5
C-S,C=C(C)CC=C[S](=O)=O + [CH3] (methyl radical),301.7

C=C(C)CC=Cc1cccs1

bond,radicals formed,bond dissociation enthalpy (kJ/mol)
C-C,[CH]=CCC(=C)C + [c]1cccs1,514.4
C-H,C=C(C)CC=Cc1cc[c]s1 + [H] (hydrogen atom),491.7
C-H,C=C(C)CC=Cc1[c]ccs1 + [H] (hydrogen atom),483.6
C-H,C=C(C)CC=Cc1c[c]cs1 + [H] (hydrogen atom),482.9
C-H,[CH]=C(C)CC=Cc1cccs1 + [H] (hydrogen atom),468.7
C-H,C=C(C)C[C]=Cc1cccs1 + [H] (hydrogen atom),455.6
C-H,C=C(C)CC=[C]c1cccs1 + [H] (hydrogen atom),428.9
C-C,C=[C]CC=Cc1cccs1 + [CH3] (methyl radical),417.8
C-H,[CH2]C(=C)CC=Cc1cccs1 + [H] (hydrogen atom),371.9
C-C,[CH2]C(=C)C + [CH]=Cc1cccs1,371.9
C-H,C=C(C)[CH]C=Cc1cccs1 + [H] (hydrogen atom),328.4
C-C,C=[C]C + [CH2]C=Cc1cccs1,327.4

C=CC=CCBr

bond,radicals formed,bond dissociation enthalpy (kJ/mol)
C-C,[CH]=C (vinyl radical) + [CH]=CCBr,489.1
C-H,[CH]=CC=CCBr + [H] (hydrogen atom),468.1
C-H,C=CC=[C]CBr + [H] (hydrogen atom),452.5
C-H,C=C[C]=CCBr + [H] (hydrogen atom),430.0
C-C,[CH]=CC=C + [CH2]Br,426.5
C-H,C=[C]C=CCBr + [H] (hydrogen atom),418.1
C-H,C=CC=C[CH]Br + [H] (hydrogen atom),338.2
C-Br,[CH2]C=CC=C + [Br] (bromine atom),213.8